Reaction thermochemistry (computed, isolated molecules, 298.15 K, from a machine-learned potential, ±3 kJ/mol)

reaction: type, ΔH (kJ/mol)
CC(=O)NN1CCOC(Br)C1 = CC(=O)NN1C=COCC1 + Br: loss of hydrogen bromide, 65
CC(=O)NN1CCOC(Br)C1 + N = CC(=O)NN1CCOC(N)C1 + Br: exchange of bromine for amino, -4
CC(=O)NN1CCOC(C#N)C1 + O = CC(=O)NN1CCOC(C(N)=O)C1: addition of water to the C≡N bond, -95
CC(=O)NN1CCOC(C#N)C1 + ClCl = CC(=O)NN1CCOC(Cl)(C#N)C1 + Cl: chlorination of a saturated carbon, -113
CC(=O)NN1CCOC(C(=O)O)C1 + CN = CNC(=O)C1CN(NC(C)=O)CCO1 + O: condensation of the acid with methylamine, -43
CC(=O)NN1CCOC(C(=O)O)C1 = CC(=O)NN1CCOCC1 + O=C=O: loss of carbon dioxide, -29
CC(=O)NN1CCOC(C(C)(C)C)C1 + ClCl = CC(=O)NN1CC(C(C)(C)C)OCC1Cl + Cl: chlorination of a saturated carbon, -141
CC(=O)NN1CCOC(C(C)(C)C)C1 + O = CC(=O)O + CC(C)(C)C1CN(N)CCO1: hydrolysis of the C(=O)-N bond, 16